Computed positions (Å), a relaxed molecule. Atoms in the order of the SMILES, hydrogens last

| atom | x (Å) | y (Å) | z (Å) |
| --- | --- | --- | --- |
| N1 | -1.853 | 0.852 | 1.982 |
| C2 | -0.566 | 0.752 | 1.536 |
| C3 | 0.720 | 0.787 | 1.725 |
| C4 | 0.241 | 0.650 | 0.295 |
| C5 | 0.359 | -0.641 | -0.456 |
| C6 | -0.192 | -0.730 | -1.854 |
| C7 | 1.295 | -0.711 | -1.629 |
| H8 | -2.539 | 0.418 | 1.390 |
| H9 | -1.991 | 0.657 | 2.959 |
| H10 | 1.572 | 0.893 | 2.368 |
| H11 | 0.293 | 1.523 | -0.362 |
| H12 | 0.282 | -1.529 | 0.157 |
| H13 | -0.646 | -1.657 | -2.170 |
| H14 | -0.644 | 0.163 | -2.260 |
| H15 | 1.825 | 0.196 | -1.884 |
| H16 | 1.846 | -1.624 | -1.795 |

Bonds of each atom but hydrogen, with their lengths:
N1: C2 1.366, H8 1.005, H9 1.006
C2: N1 1.366, C3 1.300, C4 1.484
C3: C2 1.300, C4 1.514, H10 1.073
C4: C2 1.484, C3 1.514, C5 1.498, H11 1.094
C5: C4 1.498, C6 1.505, C7 1.502, H12 1.082
C6: C5 1.505, C7 1.504, H13 1.079, H14 1.080
C7: C5 1.502, C6 1.504, H15 1.081, H16 1.079

Double bond: C2=C3

SMILES: NC1=C[C@H]1C1CC1